# Computed enthalpies of homolysis of CC(=O)OCC=Cc1cccc(CO)c1 (isolated molecules, 298.15 K, ±0.6 kcal/mol)

{"bond": "C-C", "radicals_formed": "[CH]=CCOC(C)=O + OCc1c[c]ccc1", "enthalpy_of_homolysis_kcal_per_mol": 117.1}
{"bond": "C-H", "radicals_formed": "CC(=O)OCC=Cc1cc[c]c(CO)c1 + hydrogen atom, [H]", "enthalpy_of_homolysis_kcal_per_mol": 113.4}
{"bond": "C-H", "radicals_formed": "CC(=O)OCC=Cc1[c]ccc(CO)c1 + hydrogen atom, [H]", "enthalpy_of_homolysis_kcal_per_mol": 113.2}
{"bond": "C-H", "radicals_formed": "CC(=O)OCC=Cc1c[c]cc(CO)c1 + hydrogen atom, [H]", "enthalpy_of_homolysis_kcal_per_mol": 112.7}
{"bond": "C-H", "radicals_formed": "CC(=O)OCC=Cc1[c]c(CO)ccc1 + hydrogen atom, [H]", "enthalpy_of_homolysis_kcal_per_mol": 111.1}
{"bond": "C-H", "radicals_formed": "CC(=O)OC[C]=Cc1cccc(CO)c1 + hydrogen atom, [H]", "enthalpy_of_homolysis_kcal_per_mol": 110.1}
{"bond": "O-H", "radicals_formed": "CC(=O)OCC=Cc1cccc(C[O])c1 + hydrogen atom, [H]", "enthalpy_of_homolysis_kcal_per_mol": 105.1}
{"bond": "C-H", "radicals_formed": "CC(=O)OCC=[C]c1cccc(CO)c1 + hydrogen atom, [H]", "enthalpy_of_homolysis_kcal_per_mol": 103.6}
{"bond": "C-C", "radicals_formed": "[CH2]OC(C)=O + [CH]=Cc1cccc(CO)c1", "enthalpy_of_homolysis_kcal_per_mol": 101.3}
{"bond": "C-O", "radicals_formed": "acetyl radical, C[C]=O + [O]CC=Cc1cccc(CO)c1", "enthalpy_of_homolysis_kcal_per_mol": 100.3}
{"bond": "C-C", "radicals_formed": "CC(=O)OCC=Cc1c[c]ccc1 + [CH2]O", "enthalpy_of_homolysis_kcal_per_mol": 99.2}
{"bond": "C-H", "radicals_formed": "[CH2]C(=O)OCC=Cc1cccc(CO)c1 + hydrogen atom, [H]", "enthalpy_of_homolysis_kcal_per_mol": 98.6}
{"bond": "C-C", "radicals_formed": "methyl radical, [CH3] + O=[C]OCC=Cc1cccc(CO)c1", "enthalpy_of_homolysis_kcal_per_mol": 93.9}
{"bond": "C-H", "radicals_formed": "CC(=O)OCC=Cc1cccc([CH]O)c1 + hydrogen atom, [H]", "enthalpy_of_homolysis_kcal_per_mol": 83.8}
{"bond": "C-O", "radicals_formed": "[CH2]c1cccc(C=CCOC(C)=O)c1 + hydroxyl radical, [OH]", "enthalpy_of_homolysis_kcal_per_mol": 81.4}
{"bond": "C-H", "radicals_formed": "CC(=O)O[CH]C=Cc1cccc(CO)c1 + hydrogen atom, [H]", "enthalpy_of_homolysis_kcal_per_mol": 79.8}
{"bond": "C-O", "radicals_formed": "CC([O])=O + [CH2]C=Cc1cccc(CO)c1", "enthalpy_of_homolysis_kcal_per_mol": 69.5}